Distorted molecules, calculated positions (Å), relaxed positions (Å), forces (eV/Å, ±0.009) and work on the way back, half of force times distance (eV). Atoms in the order of the SMILES, hydrogens last

# C=C(CO/C=C\COC)P(C)C

29
positions, relaxed positions, forces, work
C 1.00 3.26 -0.54 1.04 3.25 -0.59 3.49 -7.48 -4.08 0.21
C 1.11 2.06 0.12 1.16 2.08 0.05 1.20 1.91 -2.63 0.14
C 1.82 0.96 -0.62 1.86 0.93 -0.62 0.76 -2.40 0.73 0.05
O 0.95 -0.23 -0.78 1.04 -0.24 -0.74 7.18 -0.51 7.07 0.47
C 0.05 -0.17 -1.60 0.04 -0.13 -1.65 2.37 11.51 -2.88 0.29
C -0.67 -1.08 -1.85 -0.72 -1.17 -2.00 -10.25 -11.52 -8.56 1.42
C -0.49 -2.56 -1.57 -0.56 -2.56 -1.49 -2.37 3.25 6.17 0.33
O -1.77 -3.13 -1.03 -1.79 -3.12 -1.05 1.28 0.60 -1.15 0.00
C -2.19 -2.38 0.08 -2.27 -2.50 0.12 -2.47 -10.20 1.57 0.74
P 0.53 1.99 1.79 0.50 1.96 1.76 -1.14 -1.64 -0.26 0.05
C 1.49 0.55 2.37 1.54 0.62 2.45 0.24 15.21 9.12 0.90
C -1.06 1.02 1.39 -1.04 1.00 1.47 1.60 -2.61 3.17 0.17
H 1.33 3.34 -1.61 1.39 3.37 -1.61 -0.36 -0.07 1.16 -0.01
H 0.63 4.01 -0.14 0.60 4.11 -0.11 -3.12 6.48 3.47 0.42
H 2.05 1.07 -1.67 2.21 1.23 -1.61 0.45 1.38 0.03 0.15
H 2.80 0.56 -0.08 2.72 0.61 -0.04 -2.22 0.80 -0.95 0.09
H 0.04 0.85 -2.10 -0.11 0.86 -2.06 -0.87 -1.11 0.20 0.06
H -1.43 -1.08 -2.83 -1.50 -0.99 -2.73 1.79 0.99 2.72 0.12
H 0.08 -2.48 -0.64 0.18 -2.59 -0.68 0.87 -0.94 -0.25 0.10
H -0.06 -3.19 -2.24 -0.22 -3.22 -2.28 0.76 -1.52 -2.25 0.01
H -3.24 -2.99 0.47 -3.18 -3.02 0.41 2.61 1.67 -1.15 0.09
H -2.47 -1.50 -0.05 -2.50 -1.44 -0.06 -2.18 8.03 -1.80 0.28
H -1.62 -2.47 0.95 -1.54 -2.56 0.93 1.72 -0.15 1.15 0.06
H 1.10 0.42 3.42 1.18 0.39 3.46 0.32 0.10 -0.68 0.00
H 2.51 0.87 2.56 2.58 0.96 2.55 0.10 0.04 -0.15 0.01
H 1.49 -0.24 2.05 1.51 -0.29 1.85 -0.47 -15.01 -7.42 1.11
H -0.82 -0.04 0.94 -0.85 0.05 0.97 -0.51 2.25 0.78 0.12
H -1.46 0.84 2.50 -1.52 0.82 2.43 0.25 0.29 -2.49 0.08
H -1.71 1.59 0.79 -1.73 1.60 0.87 -1.03 0.64 -0.65 -0.01

Sum of the work: 7.44 eV. Energy above the relaxed shape: 6.92 eV

# CC#C[C@H]1C=C[C@H](CCO)C=C1

26
positions, relaxed positions, forces, work
C 4.28 -1.04 2.39 4.28 -1.04 2.39 -0.01 -0.02 0.02 0.00
C 2.95 -1.03 1.79 2.95 -1.03 1.79 0.10 0.01 0.04 0.00
C 1.85 -1.01 1.29 1.85 -1.01 1.29 -0.10 0.00 0.05 0.00
C 0.52 -0.97 0.67 0.52 -0.97 0.67 0.45 -0.63 -0.71 0.00
C -0.28 0.18 1.23 -0.28 0.18 1.23 0.02 0.04 -0.34 0.00
C -0.80 1.15 0.48 -0.80 1.15 0.48 -0.02 0.02 0.05 0.00
C -0.68 1.23 -1.01 -0.68 1.23 -1.01 0.10 -0.20 0.17 0.00
C -2.05 1.35 -1.71 -2.05 1.35 -1.71 0.01 -0.02 -0.03 0.00
C -2.97 0.15 -1.52 -2.97 0.15 -1.52 -0.02 -0.01 -0.03 0.00
O -3.52 0.06 -0.21 -3.52 0.06 -0.21 -0.01 0.01 0.01 0.00
C 0.10 0.07 -1.56 0.10 0.07 -1.56 1.19 -1.91 0.37 0.00
C 0.68 -0.96 -0.86 0.63 -0.90 -0.83 -3.67 5.36 2.10 0.28
H 5.05 -0.99 1.62 5.05 -0.99 1.62 0.01 0.00 0.00 0.00
H 4.42 -0.19 3.05 4.42 -0.19 3.05 0.00 -0.01 -0.01 0.00
H 4.44 -1.95 2.97 4.44 -1.95 2.97 0.00 0.02 -0.02 0.00
H 0.01 -1.90 0.94 0.01 -1.90 0.94 0.00 0.03 0.08 0.00
H -0.39 0.21 2.31 -0.39 0.21 2.31 0.03 -0.04 -0.01 0.00
H -1.36 1.95 0.96 -1.36 1.95 0.96 0.00 0.00 0.00 0.00
H -0.14 2.15 -1.25 -0.14 2.15 -1.25 0.01 -0.03 -0.02 0.00
H -2.57 2.24 -1.35 -2.57 2.24 -1.35 0.01 0.00 0.01 0.00
H -1.88 1.48 -2.78 -1.88 1.48 -2.78 0.00 0.00 0.01 0.00
H -2.44 -0.77 -1.78 -2.44 -0.77 -1.78 0.00 0.00 0.00 0.00
H -3.83 0.24 -2.18 -3.83 0.24 -2.18 0.02 -0.01 0.02 0.00
H -2.78 -0.06 0.40 -2.78 -0.06 0.40 0.01 0.00 0.00 0.00
H 0.23 0.05 -2.64 0.23 0.05 -2.64 -0.07 0.13 -0.09 0.00
H 1.20 -1.69 -1.30 1.20 -1.69 -1.30 1.96 -2.75 -1.66 0.00

Sum of the work: 0.28 eV. Energy above the relaxed shape: 0.28 eV